Conformers (calculated, isolated molecules, atoms numbered as in the SMILES, hydrogens last, ±0.4 kJ/mol):

C[C@@H](CC=O)n1cnc(C(=O)O[C@H](CN)SC(N)=O)n1:

conformer: shape, energy above the lowest (kJ/mol)
1: C1-C2-C3-C4 -169°; C2-C3-C4-O5 9°; C1-C2-N6-C7 119°; N8-C9-C10-O11 179°; C9-C10-O12-C13 -178°, 0.0
2: C1-C2-C3-C4 -73°; C2-C3-C4-O5 -6°; C1-C2-N6-C7 114°; N8-C9-C10-O11 176°; C9-C10-O12-C13 179°, 3.8
3: C1-C2-C3-C4 -169°; C2-C3-C4-O5 10°; C1-C2-N6-C7 122°; N8-C9-C10-O11 -179°; C9-C10-O12-C13 -179°, 4.1
4: C1-C2-C3-C4 -170°; C2-C3-C4-O5 9°; C1-C2-N6-C7 119°; N8-C9-C10-O11 170°; C9-C10-O12-C13 -180°, 6.7
5: C1-C2-C3-C4 -73°; C2-C3-C4-O5 -7°; C1-C2-N6-C7 110°; N8-C9-C10-O11 180°; C9-C10-O12-C13 -174°, 8.2

CC(=O)N[C@@H]1C[C@@H](C(N)=O)[C@@H]1C:

1: C1-C2-N4-C5 177°; C2-N4-C5-C6 177°; C6-C7-C8-N9 -167°; C7-C8-N9-H21 -169°, 0.0
2: C1-C2-N4-C5 172°; C2-N4-C5-C6 -174°; C6-C7-C8-N9 -162°; C7-C8-N9-H21 -6°, 0.4
3: C1-C2-N4-C5 -178°; C2-N4-C5-C6 42°; C6-C7-C8-N9 -129°; C7-C8-N9-H21 177°, 1.3
4: C1-C2-N4-C5 -176°; C2-N4-C5-C6 35°; C6-C7-C8-N9 -130°; C7-C8-N9-H21 5°, 4.3